## Geometry (computed, gas phase, Å, at the energy minimum)

### CC(=O)O[C@H]1C[C@H](O)C(=O)O1, C6H8O5

19
CC(=O)O[C@H]1C[C@H](O)C(=O)O1
O 0.8875 0.3883 1.2347
O 3.1182 -0.4139 -1.3260
C -2.0772 0.1676 0.7828
H -2.7801 1.8515 -0.2896
H -3.3724 0.3137 -0.9010
O -2.1257 -0.1458 1.9375
H 1.6884 -2.0025 0.0386
C 0.1240 -0.6562 0.6331
C -3.1447 0.8694 0.0056
C 1.0230 -1.2752 -0.4237
C 1.8997 0.7472 0.4061
H 3.6944 0.3316 -1.1241
C 1.8383 -0.0781 -0.8688
H 1.2873 0.5075 -1.6127
H -0.2052 -1.3104 1.4311
O 2.7215 1.5688 0.6808
O -0.9953 -0.0854 -0.0160
H 0.4479 -1.7509 -1.2110
H -4.0294 0.9730 0.6226

Rotational constants (GHz): 2.446, 0.643, 0.596

### CC(C)[C@H]1CCc2cccc(C(N)=O)c2[C@H]1/C=N/O, C15H20N2O2

39
CC(C)[C@H]1CCc2cccc(C(N)=O)c2[C@H]1/C=N/O
H -1.6767 -2.2950 1.3813
O -2.8057 1.2191 1.1694
H -1.8835 -0.3297 -3.7643
H 3.0317 0.5992 0.6126
H -0.5086 -2.3475 2.6955
C -0.4008 -0.2070 0.2480
H 1.4825 -1.0294 -1.4409
N -3.2572 2.5565 -0.5945
H 0.1102 -2.9799 -0.2297
H 2.4220 -3.4295 0.5511
H -0.9725 -3.8317 1.8661
C -0.9559 2.2524 0.0398
H 1.2802 -4.4638 1.3954
C 0.7333 3.9194 -0.3836
H 1.1704 -0.7792 1.5685
H 2.7140 -1.5851 -0.3161
C 0.7974 -1.1172 0.5921
C -2.4036 1.9344 0.2685
H 1.9433 -3.0467 2.2062
H 3.1010 0.7776 -1.1271
H -4.2199 2.2721 -0.5503
N -1.1796 -0.1522 -2.0455
C 1.5862 -3.4283 1.2471
C 2.4310 0.5359 -0.3002
H -1.7570 -1.6595 -0.7971
H 2.7241 3.1684 -0.6136
C -0.5976 3.5804 -0.1626
C 1.6873 2.9190 -0.4244
O -1.9805 -0.8545 -2.9669
H -1.3581 4.3484 -0.1272
C 0.4068 -2.5943 0.7519
C 0.0147 1.2342 0.0243
C 1.3426 1.5775 -0.2318
C -0.7597 -2.7728 1.7214
H -2.9044 2.8942 -1.4707
C -1.1801 -0.7458 -0.9191
H 1.0149 4.9526 -0.5285
H -1.0865 -0.2126 1.0939
C 1.8943 -0.8797 -0.4389

Rotational constants (GHz): 0.501, 0.318, 0.258

### CC(C)[C@H]1CCc2cccc(C(N)=O)c2[C@@H]1/C=N/O, C15H20N2O2

39
CC(C)[C@H]1CCc2cccc(C(N)=O)c2[C@@H]1/C=N/O
H 2.1789 0.0622 3.0751
C 1.5374 0.4347 0.4140
H 1.3089 -1.6823 0.7310
C 0.0297 0.7281 0.5105
H 1.7384 -1.6291 -1.5781
O -2.3970 0.2796 2.1640
H -3.9967 -1.2747 -0.7533
C 3.3885 -1.2101 0.9287
H 0.5731 -0.6425 2.8572
H 2.0676 1.2472 0.9254
H 3.0055 0.3947 -1.1886
H 1.3560 -0.5410 -2.8903
C -0.2218 -0.8157 -1.4853
H 1.9573 -1.6846 3.1410
H -4.4153 1.5030 1.4534
C -2.1679 -0.3453 -0.1402
H -2.9626 -2.4362 -2.6881
C 1.6308 -0.7751 2.6370
C 1.9160 -0.8684 1.1398
C -0.2237 2.1829 0.2436
C -0.7944 -0.1740 -0.3845
C -2.8318 0.3234 1.0262
H -0.2933 0.5637 1.5370
C 1.9252 0.4545 -1.0634
H 1.6098 1.4083 -1.4922
H 3.6627 -2.0885 1.5122
N -4.0070 0.9455 0.7239
H -4.1837 1.2116 -0.2270
C -2.9447 -1.1478 -0.9688
H 3.6230 -1.4190 -0.1139
H -0.5538 -2.1272 -3.1447
O -1.0554 3.9811 -0.7160
N -0.9938 2.5741 -0.6905
C -2.3638 -1.8021 -2.0498
H 0.2738 2.9145 0.8789
C -1.0142 -1.6294 -2.3004
C 1.2457 -0.6810 -1.8138
H -1.6291 4.1473 -1.4665
H 4.0219 -0.3824 1.2564

Rotational constants (GHz): 0.469, 0.321, 0.290

### CC(C)[C@H](NC(=O)c1ccccc1)S(C)(=O)=O, C12H17NO3S

34
CC(C)[C@H](NC(=O)c1ccccc1)S(C)(=O)=O
C 2.7849 -1.6202 3.5095
C -2.3564 -1.2819 -1.8131
H 0.3238 -1.3598 -2.5891
C 3.0294 -0.3895 1.4542
C 1.6428 -0.3284 1.3234
O 1.7276 1.2635 -0.4415
H -0.2490 -0.8219 2.2447
H 0.2642 0.0409 -3.6612
C -1.2041 2.9899 0.3341
H -2.0808 0.4829 -2.9936
C 1.0948 0.3962 0.1380
H 3.2279 -2.1225 4.3576
C 0.8292 -0.9020 2.3009
H -0.6597 -0.6648 0.2757
S -2.1445 1.7359 -0.4799
N -0.1549 0.0183 -0.2607
H -0.6704 3.5746 -0.4089
H -0.1768 1.4379 -1.7273
H -0.5176 2.5296 1.0387
H -0.7362 -1.3756 -3.9985
C 1.4018 -1.5442 3.3932
H 3.6403 0.0814 0.6977
C -0.8717 0.7269 -1.2793
C -1.4711 -0.1705 -2.3674
H -1.7750 -1.9812 -1.2085
H 4.6733 -1.0934 2.6330
H -3.1720 -0.8954 -1.2057
H 0.7681 -1.9773 4.1535
O -2.9353 2.3520 -1.5061
O -2.7797 0.9336 0.5319
C 3.5982 -1.0409 2.5396
C -0.3348 -0.7465 -3.2051
H -2.7822 -1.8505 -2.6383
H -1.9339 3.6028 0.8582

Rotational constants (GHz): 0.747, 0.247, 0.231

### CSc1nnnc(NO)c1N, C4H7N5OS

18
CSc1nnnc(NO)c1N
O 1.7146 -2.4774 1.6094
H 2.2791 -0.4777 1.1395
H -1.4509 4.0790 -0.9805
N -1.9426 -1.0654 -0.7124
H -2.3724 2.7714 -0.1896
S -0.0241 2.3202 -0.4150
C -1.6075 3.0048 -0.9224
C 0.5631 -0.2709 0.1241
H 1.9246 1.1103 0.6919
C -0.4152 0.6159 -0.3390
N -1.0785 -1.9587 -0.2865
H 0.3904 -3.4921 0.5416
N -1.6215 0.2160 -0.7396
N 1.8274 0.1307 0.4779
H 2.5799 -2.8348 1.3909
H -1.8935 2.6090 -1.8907
N 0.9843 -2.6827 0.3930
C 0.1428 -1.5975 0.1073

Rotational constants (GHz): 1.919, 0.675, 0.509

### O=C(O)[C@H]1C(=O)N[C@@H]1C1CC1, C7H9NO3

20
O=C(O)[C@H]1C(=O)N[C@@H]1C1CC1
H -0.8922 -1.6228 -0.3358
C 2.2582 0.6369 1.2770
H -0.0900 1.2824 0.0731
C -0.9623 -0.5893 -0.6643
C 1.2683 -0.2818 0.6167
N 0.5858 0.3242 -1.7188
H 3.2642 0.2760 1.4219
C -0.4914 -0.3959 -2.1373
H -4.1203 -0.5117 -0.3839
H 1.4248 -0.7774 2.7774
C 1.1599 0.0074 2.0867
H 1.2637 0.8498 -2.2448
C 0.2389 0.3071 -0.2886
H 2.1768 1.6924 1.0615
H 0.3476 0.6435 2.4070
O -2.5567 1.1346 -0.1627
O -0.9049 -0.7291 -3.2116
C -2.3219 -0.0212 -0.4025
O -3.2744 -0.9629 -0.5002
H 1.6258 -1.2622 0.3292

Rotational constants (GHz): 1.648, 0.809, 0.620